A relaxed molecule, calculated positions (Å). Atoms in the order of the SMILES, hydrogens last

C=CC[C@H](C=C)OC/C=C/SC

atom  x (Å)   y (Å)   z (Å)
C1    -1.274  -3.707  -1.664
C2    -0.338  -2.905  -1.162
C3    -0.207  -2.560  0.288
C4    -0.268  -1.058  0.539
C5    -0.018  -0.732  1.981
C6    1.011   0.000   2.405
O7    -1.566  -0.639  0.139
C8    -1.738  0.771   0.129
C9    -0.890  1.446   -0.902
C10   -0.024  2.414   -0.593
S11   0.874   3.329   -1.781
C12   2.326   3.745   -0.798
H13   -1.316  -3.929  -2.721
H14   -2.023  -4.159  -1.029
H15   0.393   -2.460  -1.830
H16   -0.997  -3.045  0.864
H17   0.752   -2.918  0.670
H18   0.490   -0.557  -0.075
H19   -0.737  -1.134  2.686
H20   1.724   0.413   1.703
H21   1.173   0.196   3.455
H22   -2.795  0.919   -0.086
H23   -1.527  1.197   1.116
H24   -1.003  1.118   -1.930
H25   0.110   2.721   0.439
H26   2.930   4.422   -1.397
H27   2.908   2.857   -0.563
H28   2.031   4.253   0.118

Bonds of each atom but hydrogen, with their lengths:
C1: C2 1.331, H13 1.081, H14 1.081
C2: C1 1.331, C3 1.496, H15 1.086
C3: C2 1.496, C4 1.524, H16 1.091, H17 1.093
C4: C3 1.524, C5 1.499, O7 1.421, H18 1.097
C5: C4 1.499, C6 1.332, H19 1.084
C6: C5 1.332, H20 1.082, H21 1.080
O7: C4 1.421, C8 1.420
C8: O7 1.420, C9 1.496, H22 1.089, H23 1.096
C9: C8 1.496, C10 1.335, H24 1.085
C10: C9 1.335, S11 1.748, H25 1.085
S11: C10 1.748, C12 1.802
C12: S11 1.802, H26 1.087, H27 1.087, H28 1.088